# Computed reaction thermochemistry (isolated molecules, 298.15 K, ±2 kJ/mol)

| reaction | type | ΔH (kJ/mol) |
| --- | --- | --- |
| CC(C#N)C1CC1 + C ⇌ CC#N + CCC1CC1 | exchange of groups with methane | 14 |
| CC(C#N)C1CC1 + ClCl ⇌ CC(C#N)C1(Cl)CC1 + Cl | chlorination of a saturated carbon | -120 |
| CCCC(C)CSC + C ⇌ CCCC(C)C + CSC | exchange of groups with methane | 14 |
| CCCC(C)CSC + C ⇌ CCC + CSCC(C)C | exchange of groups with methane | 9 |
| C=CCCC=NC + C=CC=C ⇌ CN=CCCC1CC=CCC1 | Diels-Alder reaction with 1,3-butadiene | -164 |
| C=CCCC=NC + [H][H] ⇌ CCCCC=NC | hydrogenation of the C=C bond | -124 |
| NC(S)C(=O)OCCO ⇌ NC(S)C(=O)OCC=O + [H][H] | loss of hydrogen from the alcohol | 87 |
| NC(S)C(=O)OCCO ⇌ C=COC(=O)C(N)S + O | loss of water | 42 |
| FC[SiH3] + ClCl ⇌ FC([SiH3])Cl + Cl | chlorination of a saturated carbon | -124 |
| [N-]=[N+]=NC(=O)C=CCO + Cl ⇌ [N-]=[N+]=NC(=O)C(Cl)CCO | addition of hydrogen chloride to the C=C bond | -45 |
| [N-]=[N+]=NC(=O)C=CCO ⇌ O=C=NC=CCO + N#N | rearrangement of the acyl azide to the isocyanate | -228 |
| CCN=CCC(C)=O + CO ⇌ CCN=CCC(C)(O)OC | addition of methanol to the carbonyl group | -50 |
| CCN=CCC(C)=O + C ⇌ CC(C)=O + CC=NCC | exchange of groups with methane | 5 |
| NC(CCO)CCO + C ⇌ CCC(N)CCO + CO | exchange of groups with methane | 23 |
| NC(CCO)CCO + C ⇌ CC(N)CCO + CCO | exchange of groups with methane | 10 |
| c1occ2c1CC2 + ClCl ⇌ ClC1Cc2cocc21 + Cl | chlorination of a saturated carbon | -122 |
| c1occ2c1CC2 + ClCl ⇌ Clc1occ2c1CC2 + Cl | chlorination of the aromatic ring | -112 |
| CC(=O)C(=O)C1CC1 + CN ⇌ CN=C(C)C(=O)C1CC1 + O | imine formation with methylamine | -18 |
| CC(=O)C(=O)C1CC1 + O ⇌ CC(=O)C(O)(O)C1CC1 | hydration of the carbonyl group | -26 |
| OCC=CS + ClCl ⇌ OC(Cl)C=CS + Cl | chlorination of a saturated carbon | -138 |
| OCC=CS + C ⇌ CC=CS + CO | exchange of groups with methane | 22 |
| CCC(CC(C)C)=NO + C ⇌ CC(C)C + CCC(C)=NO | exchange of groups with methane | 10 |
| CCC(CC(C)C)=NO + [H][H] ⇌ CCC(CC(C)C)NO | hydrogenation of the C=N bond | -43 |